**Computed proton affinities (isolated molecules, 298.15 K, machine-learned potential, ±2 kJ/mol)**

C=CC(OC#N)B(O)O:

ion formed	atom	proton affinity (kJ/mol)
C=CC(OC#N)B(O)[OH2+]	O	745.7

CSc1cccc(Br)c1C(=O)O:

ion formed	atom	proton affinity (kJ/mol)
CSc1cccc(Br)c1C(O)=[OH+]	O	853.2
C[SH+]c1cccc(Br)c1C(=O)O	S	839.0

CC(C)(CCO)c1cccc(F)n1:

ion formed	atom	proton affinity (kJ/mol)
CC(C)(CCO)c1cccc(F)[nH+]1	N	960.0

C=CC1COOO1:

ion formed	atom	proton affinity (kJ/mol)
C=CC1CO[OH+]O1	O	703.4

C=CNC(O)C=C:

ion formed	atom	proton affinity (kJ/mol)
C=C[NH2+]C(O)C=C	N	893.7

C=CS(=O)(=O)CCc1ccncc1:

ion formed	atom	proton affinity (kJ/mol)
C=CS(=O)(=O)CCc1cc[nH+]cc1	N	959.5
C=CS(=O)(=[OH+])CCc1ccncc1	O	815.8

CCc1cccc(NCC(C)C)c1:

ion formed	atom	proton affinity (kJ/mol)
CCc1cccc([NH2+]CC(C)C)c1	N	940.5

C=CCC(C=C)OC(=O)Cc1cccs1:

ion formed	atom	proton affinity (kJ/mol)
C=CCC(C=C)OC(=[OH+])Cc1cccs1	O	874.3
C=CCC(C=C)[OH+]C(=O)Cc1cccs1	O	812.2

CC(C)(C)c1ccc(Sc2cscn2)cc1:

ion formed	atom	proton affinity (kJ/mol)
CC(C)(C)c1ccc(Sc2csc[nH+]2)cc1	N	934.7
CC(C)(C)c1ccc([SH+]c2cscn2)cc1	S	851.8